Computed effects of one substituent (gas phase, 298.15 K, ±0.02 eV)

Bond dissociation enthalpy:

substituent: molecule, product, bond dissociation enthalpy (eV)
- ethyl: C=CCCc1cccc(CC)c1, C=CC[CH]c1cccc(CC)c1 + [H], 3.813
- amino: C=CCCc1cccc(N)c1, C=CC[CH]c1cccc(N)c1 + [H], 3.818
- methoxy: C=CCCc1cccc(OC)c1, C=CC[CH]c1cccc(OC)c1 + [H], 3.818
- H: C=CCCc1ccccc1, C=CC[CH]c1ccccc1 + [H], 3.820
- mercapto: C=CCCc1cccc(S)c1, C=CC[CH]c1cccc(S)c1 + [H], 3.825
- acetamido: C=CCCc1cccc(NC(C)=O)c1, C=CC[CH]c1cccc(NC(C)=O)c1 + [H], 3.825
- ethynyl: C#Cc1cccc(CCC=C)c1, C#Cc1cccc([CH]CC=C)c1 + [H], 3.826
- hydroxymethyl: C=CCCc1cccc(CO)c1, C=CC[CH]c1cccc(CO)c1 + [H], 3.827
- hydroxy: C=CCCc1cccc(O)c1, C=CC[CH]c1cccc(O)c1 + [H], 3.828
- isopropyl: C=CCCc1cccc(C(C)C)c1, C=CC[CH]c1cccc(C(C)C)c1 + [H], 3.830
- methoxycarbonyl: C=CCCc1cccc(C(=O)OC)c1, C=CC[CH]c1cccc(C(=O)OC)c1 + [H], 3.830
- methylsulfonyl: C=CCCc1cccc(S(C)(=O)=O)c1, C=CC[CH]c1cccc(S(C)(=O)=O)c1 + [H], 3.832
- phenyl: C=CCCc1cccc(-c2ccccc2)c1, C=CC[CH]c1cccc(-c2ccccc2)c1 + [H], 3.832
- formyl: C=CCCc1cccc(C=O)c1, C=CC[CH]c1cccc(C=O)c1 + [H], 3.835
- tert-butyl: C=CCCc1cccc(C(C)(C)C)c1, C=CC[CH]c1cccc(C(C)(C)C)c1 + [H], 3.838
- carboxy: C=CCCc1cccc(C(=O)O)c1, C=CC[CH]c1cccc(C(=O)O)c1 + [H], 3.839
- benzyl: C=CCCc1cccc(Cc2ccccc2)c1, C=CC[CH]c1cccc(Cc2ccccc2)c1 + [H], 3.848
- dimethylamino: C=CCCc1cccc(N(C)C)c1, C=CC[CH]c1cccc(N(C)C)c1 + [H], 3.855
- cyclopropyl: C=CCCc1cccc(C2CC2)c1, C=CC[CH]c1cccc(C2CC2)c1 + [H], 3.867
- methylthio: C=CCCc1cccc(SC)c1, C=CC[CH]c1cccc(SC)c1 + [H], 3.876

substituent: molecule, product, bond dissociation enthalpy (eV)
- tert-butyl: CC(C)(C)c1cccc2ccc(C(N)=O)cc12, CC(C)(C)c1[c]ccc2ccc(C(N)=O)cc12 + [H], 4.774
- acetyl: CC(=O)c1cccc2ccc(C(N)=O)cc12, CC(=O)c1[c]ccc2ccc(C(N)=O)cc12 + [H], 4.815
- carbamoyl: NC(=O)c1ccc2cccc(C(N)=O)c2c1, NC(=O)c1ccc2cc[c]c(C(N)=O)c2c1 + [H], 4.834
- isopropyl: CC(C)c1cccc2ccc(C(N)=O)cc12, CC(C)c1[c]ccc2ccc(C(N)=O)cc12 + [H], 4.840
- dimethylamino: CN(C)c1cccc2ccc(C(N)=O)cc12, CN(C)c1[c]ccc2ccc(C(N)=O)cc12 + [H], 4.874
- ethyl: CCc1cccc2ccc(C(N)=O)cc12, CCc1[c]ccc2ccc(C(N)=O)cc12 + [H], 4.884
- hydroxymethyl: NC(=O)c1ccc2cccc(CO)c2c1, NC(=O)c1ccc2cc[c]c(CO)c2c1 + [H], 4.892
- vinyl: C=Cc1cccc2ccc(C(N)=O)cc12, C=Cc1[c]ccc2ccc(C(N)=O)cc12 + [H], 4.896
- H: NC(=O)c1ccc2ccccc2c1, NC(=O)c1ccc2cc[c]cc2c1 + [H], 4.898
- methoxycarbonyl: COC(=O)c1cccc2ccc(C(N)=O)cc12, COC(=O)c1[c]ccc2ccc(C(N)=O)cc12 + [H], 4.906
- methylthio: CSc1cccc2ccc(C(N)=O)cc12, CSc1[c]ccc2ccc(C(N)=O)cc12 + [H], 4.916
- amino: NC(=O)c1ccc2cccc(N)c2c1, NC(=O)c1ccc2cc[c]c(N)c2c1 + [H], 4.923
- mercapto: NC(=O)c1ccc2cccc(S)c2c1, NC(=O)c1ccc2cc[c]c(S)c2c1 + [H], 4.924
- hydroxy: NC(=O)c1ccc2cccc(O)c2c1, NC(=O)c1ccc2cc[c]c(O)c2c1 + [H], 4.932
- bromo: NC(=O)c1ccc2cccc(Br)c2c1, NC(=O)c1ccc2cc[c]c(Br)c2c1 + [H], 4.943
- cyano: N#Cc1cccc2ccc(C(N)=O)cc12, N#Cc1[c]ccc2ccc(C(N)=O)cc12 + [H], 4.971
- methylsulfonyl: CS(=O)(=O)c1cccc2ccc(C(N)=O)cc12, CS(=O)(=O)c1[c]ccc2ccc(C(N)=O)cc12 + [H], 4.981
- acetoxy: CC(=O)Oc1cccc2ccc(C(N)=O)cc12, CC(=O)Oc1[c]ccc2ccc(C(N)=O)cc12 + [H], 4.986
- nitro: NC(=O)c1ccc2cccc([N+](=O)[O-])c2c1, NC(=O)c1ccc2cc[c]c([N+](=O)[O-])c2c1 + [H], 5.001
- fluoro: NC(=O)c1ccc2cccc(F)c2c1, NC(=O)c1ccc2cc[c]c(F)c2c1 + [H], 5.013

Proton affinity:

substituent: molecule, product, proton affinity (eV)
- cyano: CC(=O)OC1CN(C#N)CCO1, CC(=O)OC1CN(C#N)CC[OH+]1, 8.219
- trifluoromethyl: CC(=O)OC1CN(C(F)(F)F)CCO1, CC(=O)OC1CN(C(F)(F)F)CC[OH+]1, 8.463
- bromo: CC(=O)OC1CN(Br)CCO1, CC(=O)OC1CN(Br)CC[OH+]1, 8.546
- carboxy: CC(=O)OC1CN(C(=O)O)CCO1, CC(=O)OC1CN(C(=O)O)CC[OH+]1, 8.559
- acetyl: CC(=O)OC1CN(C(C)=O)CCO1, CC(=O)OC1CN(C(C)=O)CC[OH+]1, 8.579
- ethynyl: C#CN1CCOC(OC(C)=O)C1, C#CN1CC[OH+]C(OC(C)=O)C1, 8.618
- methoxycarbonyl: COC(=O)N1CCOC(OC(C)=O)C1, COC(=O)N1CC[OH+]C(OC(C)=O)C1, 8.629
- dimethylamino: CC(=O)OC1CN(N(C)C)CCO1, CC(=O)OC1CN(N(C)C)CC[OH+]1, 8.629
- carbamoyl: CC(=O)OC1CN(C(N)=O)CCO1, CC(=O)OC1CN(C(N)=O)CC[OH+]1, 8.639
- mercapto: CC(=O)OC1CN(S)CCO1, CC(=O)OC1CN(S)CC[OH+]1, 8.649
- acetoxy: CC(=O)OC1CN(OC(C)=O)CCO1, CC(=O)OC1CN(OC(C)=O)CC[OH+]1, 8.672
- vinyl: C=CN1CCOC(OC(C)=O)C1, C=CN1CC[OH+]C(OC(C)=O)C1, 8.706
- amino: CC(=O)OC1CN(N)CCO1, CC(=O)OC1CN(N)CC[OH+]1, 8.758
- methoxy: CON1CCOC(OC(C)=O)C1, CON1CC[OH+]C(OC(C)=O)C1, 8.778
- cyclopropyl: CC(=O)OC1CN(C2CC2)CCO1, CC(=O)OC1CN(C2CC2)CC[OH+]1, 8.803
- hydroxymethyl: CC(=O)OC1CN(CO)CCO1, CC(=O)OC1CN(CO)CC[OH+]1, 8.833
- ethyl: CCN1CCOC(OC(C)=O)C1, CCN1CC[OH+]C(OC(C)=O)C1, 8.834
- methyl: CC(=O)OC1CN(C)CCO1, CC(=O)OC1CN(C)CC[OH+]1, 8.862
- tert-butyl: CC(=O)OC1CN(C(C)(C)C)CCO1, CC(=O)OC1CN(C(C)(C)C)CC[OH+]1, 8.878
- isopropyl: CC(=O)OC1CN(C(C)C)CCO1, CC(=O)OC1CN(C(C)C)CC[OH+]1, 8.890